# Calculated electron affinities of radicals (gas phase, 298.15 K, machine-learned potential, ±0.02 eV)

radical: anion; electron affinity (eV)
- O=C1[CH]CCCC1O: O=C1[CH-]CCCC1O; 2.007
- O=C1CCCC[C]1O: O=C1CCCC[C-]1O; 1.269
- [O]C1CCCCC1=O: O=C1CCCCC1[O-]; 2.350
- [CH2]C(=O)NC1CCC(C)CC1Cc1ccccc1: [CH2-]C(=O)NC1CCC(C)CC1Cc1ccccc1; 1.665
- CC(=O)[N]C1CCC(C)CC1Cc1ccccc1: CC(=O)[N-]C1CCC(C)CC1Cc1ccccc1; 2.877
- [O]C(=CC(=O)Cc1ccc([N+](=O)[O-])cc1)B(O)O: O=C(C=C([O-])B(O)O)Cc1ccc([N+](=O)[O-])cc1; 3.670
- [O]B(O)C(O)=CC(=O)Cc1ccc([N+](=O)[O-])cc1: O=C(C=C(O)B([O-])O)Cc1ccc([N+](=O)[O-])cc1; 4.272
- O=C([CH]c1ccc([N+](=O)[O-])cc1)C=C(O)B(O)O: O=C(C=C(O)B(O)O)[CH-]c1ccc([N+](=O)[O-])cc1; 3.190
- CSc1cccc(C(=O)[CH]Br)c1: CSc1cccc(C(=O)[CH-]Br)c1; 2.488
- [CH2]C(=O)c1ccc2cccc(CO)c2c1: [CH2-]C(=O)c1ccc2cccc(CO)c2c1; 2.282
- CC(=O)c1ccc2cccc(C[O])c2c1: CC(=O)c1ccc2cccc(C[O-])c2c1; 2.576
- [CH2]C(=O)Oc1ncc(-c2ccccc2)cn1: [CH2-]C(=O)Oc1ncc(-c2ccccc2)cn1; 2.285
- [NH]CC1CCN(F)CC1: [NH-]CC1CCN(F)CC1; 1.062
- [C]#CNC(=O)NF: [C-]#CNC(=O)NF; 3.353
- C#C[N]C(=O)NF: C#C[N-]C(=O)NF; 3.253
- C#CNC(=O)[N]F: C#CNC(=O)[N-]F; 3.206